Heats of reaction, calculated (isolated molecules, 298.15 K, machine-learned potential, ±3 kJ/mol)

reaction: type; ΔH (kJ/mol); Gibbs energy of reaction (kJ/mol)
C#CCOc1cccc(C2CC2)c1 + nitric acid (O[N+](=O)[O-]) → C#CCOc1cc(C2CC2)ccc1[N+](=O)[O-] + water (O): nitration of the aromatic ring with nitric acid; -107; -101
FCCC1CCC1 + hydrogen ([H][H]) → CCCCCCF: opening of the four-membered ring with hydrogen; -142; -113